## Conformers of O=C(O)[C@H](C#Cc1cc2[nH]cnc2nn1)c1cccnc1, computed (isolated molecules, atoms numbered as in the SMILES, hydrogens last, ±0.4 kJ/mol)

conformer	shape	ΔE (kJ/mol)
1	O1-C2-O3-H22 2°; O1-C2-C4-C5 24°; C2-C4-C16-C17 84°	0.00
2	O1-C2-O3-H22 -1°; O1-C2-C4-C5 -133°; C2-C4-C16-C17 97°	0.00
3	O1-C2-O3-H22 3°; O1-C2-C4-C5 26°; C2-C4-C16-C17 88°	0.35
4	O1-C2-O3-H22 2°; O1-C2-C4-C5 25°; C2-C4-C16-C17 -90°	2.22
5	O1-C2-O3-H22 1°; O1-C2-C4-C5 42°; C2-C4-C16-C17 63°	3.21